# Calculated bonds broken and formed (isolated molecules, 298.15 K, bond dissociation enthalpies in kJ/mol, machine-learned potential, ±2 kJ/mol)

C=CC=CCC(F)(F)F + hydrogen bromide, Br → C=CBr + C=CCC(F)(F)F: ΔH 51.6 kJ/mol
  broken: C-C in C=CC=CCC(F)(F)F 487.9, Br-H in hydrogen bromide, Br 364.7
  formed: C-Br in C=CBr 333.9, C-H in C=CCC(F)(F)F 467.1